Computed vibrations (gas phase, harmonic)

CN[C@@H]1CCC[C@@H](C(=O)Nc2nnno2)C1, C9H15N5O2

Vibrational wavenumbers, cm⁻¹: 41, 53, 59, 83, 99, 137, 149, 185, 223, 269, 274, 297, 312, 316, 380, 409, 437, 478, 515, 599, 606, 659, 670, 699, 717, 767, 776, 798, 827, 862, 877, 908, 926, 937, 993, 998, 1034, 1043, 1057, 1073, 1107, 1124, 1131, 1137, 1145, 1182, 1196, 1196, 1246, 1277, 1300, 1302, 1319, 1347, 1358, 1371, 1383, 1385, 1406, 1425, 1449, 1461, 1481, 1488, 1492, 1499, 1509, 1514, 1534, 1537, 1631, 1788, 2933, 2965, 3030, 3039, 3042, 3047, 3075, 3076, 3085, 3088, 3092, 3101, 3125, 3527, 3596
Zero-point energy: 7.010 eV
Entropy at 298.15 K (vibrations below 60 cm^-1 counted as 60): 509.0 J/(mol K)
Rotational constants (GHz): 0.769, 0.393, 0.279

C[C@@H](Oc1nnc(NO/C=N/O)o1)C(N)=O, C6H9N5O5

Vibrational wavenumbers, cm⁻¹: 13, 29, 38, 59, 103, 112, 156, 176, 195, 228, 248, 275, 307, 319, 327, 362, 381, 412, 439, 478, 503, 514, 610, 652, 669, 722, 734, 744, 774, 794, 828, 860, 931, 941, 987, 1005, 1029, 1050, 1056, 1096, 1106, 1143, 1185, 1189, 1282, 1304, 1343, 1377, 1423, 1434, 1439, 1445, 1490, 1492, 1497, 1614, 1642, 1684, 1711, 1775, 3065, 3084, 3149, 3162, 3198, 3473, 3532, 3698, 3848
Zero-point energy: 4.956 eV
Entropy at 298.15 K (vibrations below 60 cm^-1 counted as 60): 526.3 J/(mol K)
Rotational constants (GHz): 1.143, 0.236, 0.217

C[C@@H](Oc1nnc(NO/C=N\O)o1)C(N)=O, C6H9N5O5

Vibrational wavenumbers, cm⁻¹: 25, 27, 40, 56, 66, 105, 134, 149, 201, 226, 248, 275, 301, 323, 352, 395, 412, 442, 460, 485, 526, 564, 611, 651, 672, 729, 738, 758, 780, 812, 829, 868, 909, 931, 952, 992, 1015, 1041, 1056, 1096, 1104, 1143, 1179, 1186, 1303, 1322, 1343, 1376, 1396, 1422, 1423, 1435, 1490, 1493, 1496, 1617, 1643, 1685, 1731, 1777, 3066, 3085, 3150, 3162, 3248, 3525, 3535, 3699, 3846
Zero-point energy: 4.967 eV
Entropy at 298.15 K (vibrations below 60 cm^-1 counted as 60): 530.3 J/(mol K)
Rotational constants (GHz): 1.263, 0.215, 0.196

CC#C[C@@H]1C(=O)OC[C@@H]1c1cccs1, C11H10O2S

Vibrational wavenumbers, cm⁻¹: 20, 38, 48, 59, 95, 110, 169, 229, 243, 257, 300, 319, 403, 423, 493, 522, 572, 617, 637, 688, 704, 711, 762, 792, 836, 849, 872, 890, 916, 937, 1036, 1056, 1057, 1064, 1071, 1087, 1100, 1154, 1172, 1194, 1226, 1253, 1275, 1297, 1346, 1373, 1393, 1419, 1421, 1483, 1490, 1492, 1522, 1579, 1858, 2321, 3048, 3049, 3072, 3106, 3123, 3128, 3147, 3214, 3227, 3257
Zero-point energy: 4.998 eV
Entropy at 298.15 K (vibrations below 60 cm^-1 counted as 60): 488.6 J/(mol K)
Rotational constants (GHz): 0.886, 0.456, 0.355

CC#C[C@@H]1C(=O)OC[C@H]1c1cccs1, C11H10O2S

Vibrational wavenumbers, cm⁻¹: 16, 18, 39, 64, 94, 114, 157, 218, 249, 273, 314, 322, 408, 443, 462, 513, 563, 602, 613, 640, 704, 711, 739, 779, 837, 847, 872, 904, 917, 944, 1056, 1058, 1060, 1074, 1086, 1100, 1101, 1156, 1195, 1199, 1230, 1237, 1272, 1305, 1335, 1369, 1391, 1419, 1423, 1488, 1491, 1492, 1528, 1585, 1862, 2329, 3016, 3051, 3051, 3067, 3126, 3128, 3142, 3210, 3227, 3257
Zero-point energy: 4.990 eV
Entropy at 298.15 K (vibrations below 60 cm^-1 counted as 60): 489.4 J/(mol K)
Rotational constants (GHz): 0.811, 0.450, 0.325

CSN1CCC(C(F)(F)F)CC1, C7H12F3NS

Vibrational wavenumbers, cm⁻¹: 33, 55, 56, 133, 171, 180, 247, 274, 285, 297, 310, 390, 408, 434, 474, 541, 552, 590, 690, 733, 739, 814, 819, 889, 928, 952, 975, 989, 1031, 1050, 1066, 1095, 1117, 1159, 1182, 1196, 1229, 1255, 1264, 1320, 1337, 1346, 1348, 1367, 1393, 1395, 1409, 1445, 1464, 1480, 1486, 1494, 1507, 1519, 3000, 3004, 3042, 3052, 3054, 3069, 3099, 3104, 3106, 3108, 3135, 3144
Zero-point energy: 5.259 eV
Entropy at 298.15 K (vibrations below 60 cm^-1 counted as 60): 457.9 J/(mol K)
Rotational constants (GHz): 1.980, 0.413, 0.402